**Proton affinities (computed, gas phase, 298.15 K, ±0.5 kcal/mol)**

CSCNC(=O)NCC(F)(F)F

ion formed,atom,proton affinity (kcal/mol)
CSCNC(=[OH+])NCC(F)(F)F,O,213.1
C[SH+]CNC(=O)NCC(F)(F)F,S,204.7

CSCNC(=O)NCC1CC1

ion formed,atom,proton affinity (kcal/mol)
CSCNC(=[OH+])NCC1CC1,O,223.4
C[SH+]CNC(=O)NCC1CC1,S,209.4

CSCNC(=O)NCCc1ccccc1

ion formed,atom,proton affinity (kcal/mol)
CSCNC(=[OH+])NCCc1ccccc1,O,225.4
C[SH+]CNC(=O)NCCc1ccccc1,S,209.3

CSCNC(=O)NCCl

ion formed,atom,proton affinity (kcal/mol)
CSCNC(=[OH+])NCCl,O,216.1
C[SH+]CNC(=O)NCCl,S,204.5

CSCNC(=O)NCF

ion formed,atom,proton affinity (kcal/mol)
CSCNC(=[OH+])NCF,O,213.2
C[SH+]CNC(=O)NCF,S,206.0

CSCNC(=O)NCN(C)C

ion formed,atom,proton affinity (kcal/mol)
CSCNC(=O)NC[NH+](C)C,N,234.8
C[SH+]CNC(=O)NCN(C)C,S,209.7

CSCNC(=O)NCO

ion formed,atom,proton affinity (kcal/mol)
CSCNC(=[OH+])NCO,O,217.9
C[SH+]CNC(=O)NCO,S,203.5

CSCNC(=O)NCS

ion formed,atom,proton affinity (kcal/mol)
CSCNC(=[OH+])NCS,O,217.8
C[SH+]CNC(=O)NCS,S,204.5